Bond dissociation enthalpy by substituent (calculated, isolated molecules, 298.15 K, ±1.9 kJ/mol):

substituent	molecule	product	bond dissociation enthalpy (kJ/mol)
methyl	CCCCCCC=O	[CH2]CC + [CH2]CCC=O	369
carboxy	O=CCCCCCC(=O)O	[CH2]CCC=O + [CH2]CC(=O)O	372
amino	NCCCCCC=O	[CH2]CN + [CH2]CCC=O	372
dimethylamino	CN(C)CCCCCC=O	[CH2]CN(C)C + [CH2]CCC=O	370
vinyl	C=CCCCCCC=O	[CH2]CC=C + [CH2]CCC=O	373
methoxy	COCCCCCC=O	[CH2]COC + [CH2]CCC=O	375
benzyl	O=CCCCCCCc1ccccc1	[CH2]CCC=O + [CH2]CCc1ccccc1	373
H	CCCCCC=O	[CH2]C + [CH2]CCC=O	370
ethyl	CCCCCCCC=O	[CH2]CCC + [CH2]CCC=O	372
cyano	N#CCCCCCC=O	[CH2]CC#N + [CH2]CCC=O	380
isopropyl	CC(C)CCCCCC=O	[CH2]CC(C)C + [CH2]CCC=O	371
acetyl	CC(=O)CCCCCC=O	[CH2]CC(C)=O + [CH2]CCC=O	373